## Calculated conformers (isolated molecules, atoms numbered as in the SMILES, hydrogens last, from a machine-learned potential, ±0.004 eV)

### COC(=O)[SiH2]OCP(C)C

{"conformer": "1", "shape": "C1-O2-C3-O4 0°; O2-C3-Si5-O6 -178°; C3-Si5-O6-C7 -61°; Si5-O6-C7-P8 166°; O6-C7-P8-C9 50°", "energy_above_the_lowest_ev": 0.000}
{"conformer": "2", "shape": "C1-O2-C3-O4 0°; O2-C3-Si5-O6 175°; C3-Si5-O6-C7 62°; Si5-O6-C7-P8 -175°; O6-C7-P8-C9 -50°", "energy_above_the_lowest_ev": 0.003}
{"conformer": "3", "shape": "C1-O2-C3-O4 1°; O2-C3-Si5-O6 2°; C3-Si5-O6-C7 -66°; Si5-O6-C7-P8 174°; O6-C7-P8-C9 49°", "energy_above_the_lowest_ev": 0.017}
{"conformer": "4", "shape": "C1-O2-C3-O4 0°; O2-C3-Si5-O6 -8°; C3-Si5-O6-C7 67°; Si5-O6-C7-P8 175°; O6-C7-P8-C9 -50°", "energy_above_the_lowest_ev": 0.018}

### COC(=O)[SiH2]OC[Si](C)(C)C

{"conformer": "1", "shape": "C1-O2-C3-O4 0°; O2-C3-Si5-O6 176°; C3-Si5-O6-C7 60°; Si5-O6-C7-Si8 -148°; O6-C7-Si8-C9 -65°", "energy_above_the_lowest_ev": 0.000}
{"conformer": "2", "shape": "C1-O2-C3-O4 0°; O2-C3-Si5-O6 172°; C3-Si5-O6-C7 64°; Si5-O6-C7-Si8 -172°; O6-C7-Si8-C9 -58°", "energy_above_the_lowest_ev": 0.006}
{"conformer": "3", "shape": "C1-O2-C3-O4 0°; O2-C3-Si5-O6 -173°; C3-Si5-O6-C7 -63°; Si5-O6-C7-Si8 177°; O6-C7-Si8-C9 -59°", "energy_above_the_lowest_ev": 0.007}
{"conformer": "4", "shape": "C1-O2-C3-O4 0°; O2-C3-Si5-O6 -1°; C3-Si5-O6-C7 -66°; Si5-O6-C7-Si8 177°; O6-C7-Si8-C9 58°", "energy_above_the_lowest_ev": 0.020}
{"conformer": "5", "shape": "C1-O2-C3-O4 0°; O2-C3-Si5-O6 2°; C3-Si5-O6-C7 -68°; Si5-O6-C7-Si8 -167°; O6-C7-Si8-C9 178°", "energy_above_the_lowest_ev": 0.023}

### COC(=O)[SiH2]OCc1ccc(OC)cc1

{"conformer": "1", "shape": "C1-O2-C3-O4 0°; O2-C3-Si5-O6 172°; C3-Si5-O6-C7 55°; Si5-O6-C7-C8 43°; O6-C7-C8-C9 74°", "energy_above_the_lowest_ev": 0.000}
{"conformer": "2", "shape": "C1-O2-C3-O4 2°; O2-C3-Si5-O6 28°; C3-Si5-O6-C7 74°; Si5-O6-C7-C8 -63°; O6-C7-C8-C9 -83°", "energy_above_the_lowest_ev": 0.023}
{"conformer": "3", "shape": "C1-O2-C3-O4 0°; O2-C3-Si5-O6 -6°; C3-Si5-O6-C7 58°; Si5-O6-C7-C8 44°; O6-C7-C8-C9 76°", "energy_above_the_lowest_ev": 0.037}
{"conformer": "4", "shape": "C1-O2-C3-O4 0°; O2-C3-Si5-O6 162°; C3-Si5-O6-C7 64°; Si5-O6-C7-C8 171°; O6-C7-C8-C9 113°", "energy_above_the_lowest_ev": 0.086}
{"conformer": "5", "shape": "C1-O2-C3-O4 -1°; O2-C3-Si5-O6 7°; C3-Si5-O6-C7 63°; Si5-O6-C7-C8 -178°; O6-C7-C8-C9 64°", "energy_above_the_lowest_ev": 0.109}

### COC(=O)[SiH2]OCc1ccncc1

{"conformer": "1", "shape": "C1-O2-C3-O4 -1°; O2-C3-Si5-O6 165°; C3-Si5-O6-C7 53°; Si5-O6-C7-C8 49°; O6-C7-C8-C9 72°", "energy_above_the_lowest_ev": 0.000}
{"conformer": "2", "shape": "C1-O2-C3-O4 2°; O2-C3-Si5-O6 28°; C3-Si5-O6-C7 75°; Si5-O6-C7-C8 -67°; O6-C7-C8-C9 96°", "energy_above_the_lowest_ev": 0.022}
{"conformer": "3", "shape": "C1-O2-C3-O4 4°; O2-C3-Si5-O6 91°; C3-Si5-O6-C7 45°; Si5-O6-C7-C8 -86°; O6-C7-C8-C9 150°", "energy_above_the_lowest_ev": 0.029}
{"conformer": "4", "shape": "C1-O2-C3-O4 0°; O2-C3-Si5-O6 -171°; C3-Si5-O6-C7 -58°; Si5-O6-C7-C8 -74°; O6-C7-C8-C9 143°", "energy_above_the_lowest_ev": 0.030}
{"conformer": "5", "shape": "C1-O2-C3-O4 4°; O2-C3-Si5-O6 76°; C3-Si5-O6-C7 55°; Si5-O6-C7-C8 -83°; O6-C7-C8-C9 135°", "energy_above_the_lowest_ev": 0.033}

### COCCO[SiH2]C

{"conformer": "1", "shape": "C1-O2-C3-C4 169°; O2-C3-C4-O5 -68°; C3-C4-O5-Si6 66°; C4-O5-Si6-C7 156°", "energy_above_the_lowest_ev": 0.000}
{"conformer": "2", "shape": "C1-O2-C3-C4 173°; O2-C3-C4-O5 -68°; C3-C4-O5-Si6 82°; C4-O5-Si6-C7 -101°", "energy_above_the_lowest_ev": 0.009}
{"conformer": "3", "shape": "C1-O2-C3-C4 -174°; O2-C3-C4-O5 71°; C3-C4-O5-Si6 -166°; C4-O5-Si6-C7 175°", "energy_above_the_lowest_ev": 0.065}
{"conformer": "4", "shape": "C1-O2-C3-C4 -178°; O2-C3-C4-O5 180°; C3-C4-O5-Si6 -99°; C4-O5-Si6-C7 -179°", "energy_above_the_lowest_ev": 0.073}
{"conformer": "5", "shape": "C1-O2-C3-C4 179°; O2-C3-C4-O5 178°; C3-C4-O5-Si6 -179°; C4-O5-Si6-C7 -69°", "energy_above_the_lowest_ev": 0.075}

19
COCCO[SiH2]C conformer 1, 0.000 eV
C 1.0190 -2.5641 0.2521
O 0.6756 -1.3997 -0.4626
C -0.6694 -1.4045 -0.8846
C -0.9852 -0.0171 -1.3778
O -0.9807 0.9257 -0.3291
Si 0.3342 1.3811 0.5488
C -0.0614 3.0674 1.2116
H 0.4019 -2.6702 1.1488
H 2.0607 -2.4697 0.5429
H 0.8974 -3.4569 -0.3682
H -0.8211 -2.1376 -1.6863
H -1.3302 -1.6593 -0.0480
H -1.9785 -0.0058 -1.8264
H -0.2548 0.2613 -2.1430
H 0.5873 0.4669 1.6823
H 1.5310 1.4272 -0.3174
H -0.9521 3.0394 1.8389
H -0.2387 3.7736 0.4011
H 0.7651 3.4424 1.8169

19
COCCO[SiH2]C conformer 2, 0.009 eV
C -1.8362 -1.5130 0.1765
O -0.9832 -0.4786 0.6082
C 0.1407 -0.9751 1.2996
C 1.0725 0.1793 1.5589
O 1.6444 0.6667 0.3655
Si 0.9241 1.7103 -0.6798
C 0.2242 0.8702 -2.1781
H -1.3176 -2.1897 -0.5095
H -2.6729 -1.0510 -0.3392
H -2.2132 -2.0935 1.0235
H -0.1647 -1.4309 2.2497
H 0.6526 -1.7345 0.6974
H 1.8858 -0.1522 2.2047
H 0.5224 0.9719 2.0740
H -0.1180 2.4737 0.0400
H 1.9882 2.6372 -1.1161
H -0.6265 0.2453 -1.9141
H 0.9805 0.2478 -2.6569
H -0.1032 1.6161 -2.9044

19
COCCO[SiH2]C conformer 3, 0.065 eV
C 1.3371 -2.2091 2.0478
O 1.1817 -0.9907 1.3612
C -0.0001 -0.3310 1.7429
C -0.1879 0.8828 0.8750
O -0.5403 0.4807 -0.4340
Si -0.4895 1.5138 -1.7054
C -0.8876 0.5405 -3.2257
H 2.2695 -2.6541 1.7136
H 0.5117 -2.8928 1.8269
H 1.3814 -2.0525 3.1307
H -0.8650 -0.9948 1.6275
H 0.0592 -0.0211 2.7946
H 0.7412 1.4606 0.8650
H -0.9797 1.5056 1.3017
H -1.4696 2.6081 -1.5078
H 0.8523 2.1346 -1.7869
H -1.8697 0.0775 -3.1384
H -0.1511 -0.2457 -3.3854
H -0.8937 1.1876 -4.1032

19
COCCO[SiH2]C conformer 4, 0.073 eV
C 1.5806 0.7780 3.1425
O 0.3805 0.3318 2.5562
C 0.5670 -0.0441 1.2133
C -0.7776 -0.4683 0.6656
O -0.6420 -0.8477 -0.6932
Si -1.0219 0.1691 -1.9233
C -0.7283 -0.7453 -3.5026
H 1.3591 1.0509 4.1698
H 1.9747 1.6513 2.6140
H 2.3411 -0.0086 3.1339
H 0.9602 0.7953 0.6265
H 1.2785 -0.8739 1.1339
H -1.4930 0.3504 0.7880
H -1.1518 -1.3246 1.2246
H -2.4341 0.5951 -1.7968
H -0.1883 1.3924 -1.8555
H 0.3118 -1.0585 -3.5818
H -0.9590 -0.1106 -4.3583
H -1.3575 -1.6327 -3.5568

### COCCO[SiH2]C(=O)OC

{"conformer": "1", "shape": "C1-O2-C3-C4 164°; O2-C3-C4-O5 -63°; C3-C4-O5-Si6 54°; C4-O5-Si6-C7 43°; O5-Si6-C7-O8 31°", "energy_above_the_lowest_ev": 0.000}
{"conformer": "2", "shape": "C1-O2-C3-C4 -83°; O2-C3-C4-O5 -60°; C3-C4-O5-Si6 58°; C4-O5-Si6-C7 -81°; O5-Si6-C7-O8 162°", "energy_above_the_lowest_ev": 0.052}
{"conformer": "3", "shape": "C1-O2-C3-C4 -177°; O2-C3-C4-O5 71°; C3-C4-O5-Si6 -148°; C4-O5-Si6-C7 -66°; O5-Si6-C7-O8 17°", "energy_above_the_lowest_ev": 0.114}
{"conformer": "4", "shape": "C1-O2-C3-C4 178°; O2-C3-C4-O5 177°; C3-C4-O5-Si6 124°; C4-O5-Si6-C7 -62°; O5-Si6-C7-O8 5°", "energy_above_the_lowest_ev": 0.117}
{"conformer": "5", "shape": "C1-O2-C3-C4 86°; O2-C3-C4-O5 70°; C3-C4-O5-Si6 -117°; C4-O5-Si6-C7 50°; O5-Si6-C7-O8 -70°", "energy_above_the_lowest_ev": 0.144}